**Enthalpies of isomers, calculated (isolated molecules, 298.15 K)**

C4H7N3S (±0.016 eV):

isomer: ΔH relative to the lowest isomer listed (eV)
- CSc1cc(N)n[nH]1: 0.000
- C#CCNC(=S)NN: 1.982
- CC#CNC(=S)NN: 1.903

C4H9BO3 (±0.016 eV):

- C=CCOCB(O)O: 0.746
- OB(O)[C@@H]1CCOC1: 0.000
- CO[C@@H]1C[C@@H]1B(O)O: 0.821

C5H7NO3 (±0.008 eV):

- C=C(/C=C\OC)[N+](=O)[O-]: 0.020
- C=C(/C=C/OC)[N+](=O)[O-]: 0.000

C8H18N2O (±0.02 eV):

- CC(=O)NCNCC(C)(C)C: 0.337
- CC(C)[C@@H]1CC[C@H]1NOCN: 3.141
- CC(C)(C)C[C@@H](N)CC(N)=O: 0.000
- CN[C@@H](C)[C@H]1CCNC[C@H]1O: 1.183
- CN(C)N1CCC(CO)CC1: 2.387
- CC(C)CC(=N)OCN(C)C: 1.353

C7H8N2O (±0.02 eV):

- N#CC[C@@](O)(C#N)C1CC1: 0.985
- N#CC/C=C(\O)CCC#N: 0.376
- C#CC/C=C/C=N/C(N)=O: 1.392
- N#CC/C=C/C=C/C(N)=O: 0.049
- CC(=O)/N=C/C=C/CC#N: 0.506
- CC(=O)N/C=C/C=C\C#N: 0.000

C8H19NSi (±0.009 eV):

- C[Si](C)(C)[C@@H]1CC[C@H]1CN: 0.000
- C[Si](C)(C)[C@@H]1CC[C@@H]1CN: 0.058

C6H6F3NO2 (±0.01 eV):

- O=C(C[C@@H]1CO1)/N=C\C(F)(F)F: 0.108
- O=C(C[C@@H]1CO1)/N=C/C(F)(F)F: 0.000

C5H8F3NO4 (±0.02 eV):

- COC(=O)[C@@](N)(O)COC(F)(F)F: 0.438
- COC(CC(F)(F)F)(OC)[N+](=O)[O-]: 3.973
- NC(=O)[C@@H](O)[C@@H](O)COC(F)(F)F: 0.000